**Bond dissociation enthalpies (calculated, isolated molecules, 298.15 K, from a machine-learned potential, ±2 kJ/mol)**

C=COC(=O)CCC#N

{"bond": "C-O", "radicals_formed": "C=C[O] + N#CCC[C]=O", "bond_dissociation_enthalpy_kj_per_mol": 322}
{"bond": "C-C", "radicals_formed": "[CH2]C(=O)OC=C + [CH2]C#N", "bond_dissociation_enthalpy_kj_per_mol": 330}
{"bond": "C-H", "radicals_formed": "C=COC(=O)C[CH]C#N + [H] (hydrogen atom)", "bond_dissociation_enthalpy_kj_per_mol": 391}
{"bond": "C-C", "radicals_formed": "C=CO[C]=O + [CH2]CC#N", "bond_dissociation_enthalpy_kj_per_mol": 394}
{"bond": "C-H", "radicals_formed": "C=COC(=O)[CH]CC#N + [H] (hydrogen atom)", "bond_dissociation_enthalpy_kj_per_mol": 401}
{"bond": "C-O", "radicals_formed": "[CH]=C (vinyl radical) + N#CCCC([O])=O", "bond_dissociation_enthalpy_kj_per_mol": 429}
{"bond": "C-H", "radicals_formed": "C=[C]OC(=O)CCC#N + [H] (hydrogen atom)", "bond_dissociation_enthalpy_kj_per_mol": 474}
{"bond": "C-H", "radicals_formed": "[CH]=COC(=O)CCC#N + [H] (hydrogen atom)", "bond_dissociation_enthalpy_kj_per_mol": 478}
{"bond": "C-C", "radicals_formed": "[CH2]CC(=O)OC=C + [C]#N", "bond_dissociation_enthalpy_kj_per_mol": 503}

CN(C)CC(=N)O

{"bond": "C-N", "radicals_formed": "C[N]C + [CH2]C(=N)O", "bond_dissociation_enthalpy_kj_per_mol": 309}
{"bond": "C-N", "radicals_formed": "[CH3] (methyl radical) + C[N]CC(=N)O", "bond_dissociation_enthalpy_kj_per_mol": 328}
{"bond": "C-H", "radicals_formed": "CN(C)[CH]C(=N)O + [H] (hydrogen atom)", "bond_dissociation_enthalpy_kj_per_mol": 364}
{"bond": "C-C", "radicals_formed": "[CH2]N(C)C + N=[C]O", "bond_dissociation_enthalpy_kj_per_mol": 368}
{"bond": "C-H", "radicals_formed": "[CH2]N(C)CC(=N)O + [H] (hydrogen atom)", "bond_dissociation_enthalpy_kj_per_mol": 389}
{"bond": "N-H", "radicals_formed": "CN(C)CC(=[N])O + [H] (hydrogen atom)", "bond_dissociation_enthalpy_kj_per_mol": 417}
{"bond": "O-H", "radicals_formed": "CN(C)CC(=N)[O] + [H] (hydrogen atom)", "bond_dissociation_enthalpy_kj_per_mol": 434}
{"bond": "C-O", "radicals_formed": "CN(C)C[C]=N + [OH] (hydroxyl radical)", "bond_dissociation_enthalpy_kj_per_mol": 454}

CCC1CCC(O)CC1

{"bond": "C-C", "radicals_formed": "[CH2]C (ethyl radical) + OC1CC[CH]CC1", "bond_dissociation_enthalpy_kj_per_mol": 368}
{"bond": "C-C", "radicals_formed": "[CH3] (methyl radical) + [CH2]C1CCC(O)CC1", "bond_dissociation_enthalpy_kj_per_mol": 373}
{"bond": "C-H", "radicals_formed": "CCC1CC[C](O)CC1 + [H] (hydrogen atom)", "bond_dissociation_enthalpy_kj_per_mol": 394}
{"bond": "C-O", "radicals_formed": "CCC1CC[CH]CC1 + [OH] (hydroxyl radical)", "bond_dissociation_enthalpy_kj_per_mol": 402}
{"bond": "C-H", "radicals_formed": "CC[C]1CCC(O)CC1 + [H] (hydrogen atom)", "bond_dissociation_enthalpy_kj_per_mol": 408}
{"bond": "C-H", "radicals_formed": "C[CH]C1CCC(O)CC1 + [H] (hydrogen atom)", "bond_dissociation_enthalpy_kj_per_mol": 413}
{"bond": "C-H", "radicals_formed": "CCC1[CH]CC(O)CC1 + [H] (hydrogen atom)", "bond_dissociation_enthalpy_kj_per_mol": 415}
{"bond": "C-H", "radicals_formed": "CCC1C[CH]C(O)CC1 + [H] (hydrogen atom)", "bond_dissociation_enthalpy_kj_per_mol": 419}
{"bond": "C-H", "radicals_formed": "[CH2]CC1CCC(O)CC1 + [H] (hydrogen atom)", "bond_dissociation_enthalpy_kj_per_mol": 422}
{"bond": "O-H", "radicals_formed": "CCC1CCC([O])CC1 + [H] (hydrogen atom)", "bond_dissociation_enthalpy_kj_per_mol": 442}